# Calculated bond dissociation enthalpy by substituent (gas phase, 298.15 K, machine-learned potential, ±2 kJ/mol)

substituent: molecule, product, bond dissociation enthalpy (kJ/mol)
- trifluoromethyl: CCN1CCN(C(F)(F)F)CC1, CCN1C[CH]N(C(F)(F)F)CC1 + [H], 403
- hydroxy: CCN1CCN(O)CC1, CCN1C[CH]N(O)CC1 + [H], 404
- ethyl: CCN1CCN(CC)CC1, CCN1[CH]CN(CC)CC1 + [H], 389
- aminomethyl: CCN1CCN(CN)CC1, CCN1C[CH]N(CN)CC1 + [H], 387
- acetyl: CCN1CCN(C(C)=O)CC1, CCN1C[CH]N(C(C)=O)CC1 + [H], 389
- methoxy: CCN1CCN(OC)CC1, CCN1C[CH]N(OC)CC1 + [H], 402
- cyano: CCN1CCN(C#N)CC1, CCN1C[CH]N(C#N)CC1 + [H], 401
- acetoxy: CCN1CCN(OC(C)=O)CC1, CCN1C[CH]N(OC(C)=O)CC1 + [H], 394
- tert-butyl: CCN1CCN(C(C)(C)C)CC1, CCN1C[CH]N(C(C)(C)C)CC1 + [H], 385
- nitro: CCN1CCN([N+](=O)[O-])CC1, CCN1C[CH]N([N+](=O)[O-])CC1 + [H], 394
- ethynyl: C#CN1CCN(CC)CC1, C#CN1[CH]CN(CC)CC1 + [H], 393
- cyclopropyl: CCN1CCN(C2CC2)CC1, CCN1C[CH]N(C2CC2)CC1 + [H], 392
- isopropyl: CCN1CCN(C(C)C)CC1, CCN1C[CH]N(C(C)C)CC1 + [H], 385
- amino: CCN1CCN(N)CC1, CCN1C[CH]N(N)CC1 + [H], 393
- formyl: CCN1CCN(C=O)CC1, CCN1C[CH]N(C=O)CC1 + [H], 394
- methylsulfonyl: CCN1CCN(S(C)(=O)=O)CC1, CCN1C[CH]N(S(C)(=O)=O)CC1 + [H], 399
- methoxycarbonyl: CCN1CCN(C(=O)OC)CC1, CCN1C[CH]N(C(=O)OC)CC1 + [H], 401
- methylthio: CCN1CCN(SC)CC1, CCN1C[CH]N(SC)CC1 + [H], 392
- carboxy: CCN1CCN(C(=O)O)CC1, CCN1C[CH]N(C(=O)O)CC1 + [H], 395
- acetamido: CCN1CCN(NC(C)=O)CC1, CCN1C[CH]N(NC(C)=O)CC1 + [H], 397

- acetamido: CC(=O)NCCCCCC(C)(C)C, CC(=O)NCC[CH]CCC(C)(C)C + [H], 414
- hydroxymethyl: CC(C)(C)CCCCCCO, CC(C)(C)CC[CH]CCCO + [H], 414
- amino: CC(C)(C)CCCCCN, CC(C)(C)CC[CH]CCN + [H], 412
- acetoxy: CC(=O)OCCCCCC(C)(C)C, CC(=O)OCC[CH]CCC(C)(C)C + [H], 414
- ethyl: CCCCCCCC(C)(C)C, CCCC[CH]CCC(C)(C)C + [H], 413
- methyl: CCCCCCC(C)(C)C, CCC[CH]CCC(C)(C)C + [H], 414
- methylsulfonyl: CC(C)(C)CCCCCS(C)(=O)=O, CC(C)(C)CC[CH]CCS(C)(=O)=O + [H], 413
- carbamoyl: CC(C)(C)CCCCCC(N)=O, CC(C)(C)CC[CH]CCC(N)=O + [H], 412
- carboxy: CC(C)(C)CCCCCC(=O)O, CC(C)(C)CC[CH]CCC(=O)O + [H], 415
- chloro: CC(C)(C)CCCCCCl, CC(C)(C)CC[CH]CCCl + [H], 415
- nitro: CC(C)(C)CCCCC[N+](=O)[O-], CC(C)(C)CC[CH]CC[N+](=O)[O-] + [H], 416
- tert-butyl: CC(C)(C)CCCCCC(C)(C)C, CC(C)(C)CC[CH]CCC(C)(C)C + [H], 414
- isopropyl: CC(C)CCCCCC(C)(C)C, CC(C)CC[CH]CCC(C)(C)C + [H], 414
- hydroxy: CC(C)(C)CCCCCO, CC(C)(C)CC[CH]CCO + [H], 411
- formyl: CC(C)(C)CCCCCC=O, CC(C)(C)CC[CH]CCC=O + [H], 414
- fluoro: CC(C)(C)CCCCCF, CC(C)(C)CC[CH]CCF + [H], 412
- cyclopropyl: CC(C)(C)CCCCCC1CC1, CC(C)(C)CC[CH]CCC1CC1 + [H], 414
- ethynyl: C#CCCCCCC(C)(C)C, C#CCC[CH]CCC(C)(C)C + [H], 415
- phenyl: CC(C)(C)CCCCCc1ccccc1, CC(C)(C)CC[CH]CCc1ccccc1 + [H], 414
- bromo: CC(C)(C)CCCCCBr, CC(C)(C)CC[CH]CCBr + [H], 416

- aminomethyl: CS(=O)(=O)c1cscc1CN, CS(=O)(=O)c1[c]scc1CN + [H], 501
- cyano: CS(=O)(=O)c1cscc1C#N, CS(=O)(=O)c1[c]scc1C#N + [H], 506
- benzyl: CS(=O)(=O)c1cscc1Cc1ccccc1, CS(=O)(=O)c1[c]scc1Cc1ccccc1 + [H], 501
- methoxy: COc1cscc1S(C)(=O)=O, COc1cs[c]c1S(C)(=O)=O + [H], 503
- hydroxymethyl: CS(=O)(=O)c1cscc1CO, CS(=O)(=O)c1[c]scc1CO + [H], 501
- bromo: CS(=O)(=O)c1cscc1Br, CS(=O)(=O)c1[c]scc1Br + [H], 503
- tert-butyl: CC(C)(C)c1cscc1S(C)(=O)=O, CC(C)(C)c1cs[c]c1S(C)(=O)=O + [H], 498
- ethyl: CCc1cscc1S(C)(=O)=O, CCc1cs[c]c1S(C)(=O)=O + [H], 501
- nitro: CS(=O)(=O)c1cscc1[N+](=O)[O-], CS(=O)(=O)c1[c]scc1[N+](=O)[O-] + [H], 504
- vinyl: C=Cc1cscc1S(C)(=O)=O, C=Cc1cs[c]c1S(C)(=O)=O + [H], 503
- acetoxy: CC(=O)Oc1cscc1S(C)(=O)=O, CC(=O)Oc1cs[c]c1S(C)(=O)=O + [H], 500
- methyl: Cc1cscc1S(C)(=O)=O, Cc1cs[c]c1S(C)(=O)=O + [H], 502
- H: CS(=O)(=O)c1ccsc1, CS(=O)(=O)c1[c]scc1 + [H], 502
- mercapto: CS(=O)(=O)c1cscc1S, CS(=O)(=O)c1[c]scc1S + [H], 501
- fluoro: CS(=O)(=O)c1cscc1F, CS(=O)(=O)c1[c]scc1F + [H], 504
- acetamido: CC(=O)Nc1cscc1S(C)(=O)=O, CC(=O)Nc1cs[c]c1S(C)(=O)=O + [H], 501
- methylthio: CSc1cscc1S(C)(=O)=O, CSc1cs[c]c1S(C)(=O)=O + [H], 500
- trifluoromethyl: CS(=O)(=O)c1cscc1C(F)(F)F, CS(=O)(=O)c1[c]scc1C(F)(F)F + [H], 504
- carbamoyl: CS(=O)(=O)c1cscc1C(N)=O, CS(=O)(=O)c1[c]scc1C(N)=O + [H], 502
- ethynyl: C#Cc1cscc1S(C)(=O)=O, C#Cc1cs[c]c1S(C)(=O)=O + [H], 504